Computed reaction enthalpies from bond strengths (gas phase, 298.15 K, bond dissociation enthalpies in kcal/mol, ±0.5 kcal/mol)

C=CCC=NCC(C)(C)C + ClCl (chlorine) → CCl (chloromethane) + C=CCC=NCC(C)(C)Cl; broken C-C in C=CCC=NCC(C)(C)C 88.8, Cl-Cl in ClCl (chlorine) 57.8; formed C-Cl in CCl (chloromethane) 83.6, C-Cl in C=CCC=NCC(C)(C)Cl 86.4; ΔH 146.6 - 170.0 = -23.4 kcal/mol